Reaction enthalpies from bond strengths (computed, gas phase, 298.15 K, bond dissociation enthalpies in kJ/mol, from a machine-learned potential, ±3 kJ/mol):

O=C1CC(F)CN1Cc1ccccc1 + CCl -> C + O=C1CC(F)CN1Cc1ccc(Cl)cc1: ΔH -22 kJ/mol
  broken: H-C in O=C1CC(F)CN1Cc1ccccc1 472, C-Cl in CCl 350
  formed: H-C in C 438, C-Cl in O=C1CC(F)CN1Cc1ccc(Cl)cc1 406